Computed acidities of C#Cc1ccc(OC(C)=O)s1 (isolated molecules, 298.15 K, ±2 kJ/mol)

{"ion_formed": "C#Cc1ccc(OC([CH2-])=O)s1", "atom": "C", "deprotonation_enthalpy_kj_per_mol": 1482.9}
{"ion_formed": "[C-]#Cc1ccc(OC(C)=O)s1", "atom": "C", "deprotonation_enthalpy_kj_per_mol": 1526.3}